# Heats of reaction (calculated, isolated molecules, 298.15 K, ±3 kJ/mol)

reaction: type | reaction enthalpy (kJ/mol)
NCC(CCl)c1ccc(C(F)(F)F)cc1 + C -> Cc1ccc(C(F)(F)F)cc1 + NCCCCl: exchange of groups with methane | 13
NCC(CCl)c1ccc(C(F)(F)F)cc1 + O[N+](=O)[O-] -> NCC(CCl)c1ccc(C(F)(F)F)c([N+](=O)[O-])c1 + O: nitration of the aromatic ring with nitric acid | -94
OC(O)(CCl)CC1CO1 -> OC(=CCl)CC1CO1 + O: loss of water | 67
OC(O)(CCl)CC1CO1 -> OC(=CC1CO1)CCl + O: loss of water | 63